# Conformers, computed (gas phase, atoms numbered as in the SMILES, hydrogens last, from a machine-learned potential, ±0.4 kJ/mol)

## O=C(c1cccc2nocc12)[C@H]1C[C@H]2COC[C@H]2C1

| conformer | shape | relative energy (kJ/mol) |
| --- | --- | --- |
| 1 | O1-C2-C3-C4 179°; O1-C2-C12-C13 -17° | 0.00 |
| 2 | O1-C2-C3-C4 153°; O1-C2-C12-C13 16° | 5.83 |
| 3 | O1-C2-C3-C4 171°; O1-C2-C12-C13 -4° | 6.38 |
| 4 | O1-C2-C3-C4 179°; O1-C2-C12-C13 -18° | 7.24 |

## O=C(c1cccc2occc12)[C@@H]1SC[C@@H]2CSCC[C@@H]2S1

| conformer | shape | relative energy (kJ/mol) |
| --- | --- | --- |
| 1 | O1-C2-C3-C4 178°; O1-C2-C12-S13 20° | 0.00 |
| 2 | O1-C2-C3-C4 -177°; O1-C2-C12-S13 101° | 0.64 |
| 3 | O1-C2-C3-C4 -176°; O1-C2-C12-S13 15° | 2.57 |
| 4 | O1-C2-C3-C4 170°; O1-C2-C12-S13 -109° | 3.23 |

## O=C(c1cccc2occc12)[C@@H]1SC[C@@H]2CSCC[C@H]2S1

| conformer | shape | relative energy (kJ/mol) |
| --- | --- | --- |
| 1 | O1-C2-C3-C4 -174°; O1-C2-C12-S13 92°; C2 on C12 axial; C16 on C15 equatorial; C19 on C20 equatorial; C14 on C15 equatorial; S21 on C20 equatorial | 0.00 |
| 2 | O1-C2-C3-C4 170°; O1-C2-C12-S13 38°; C2 on C12 axial; C16 on C15 equatorial; C19 on C20 equatorial; C14 on C15 equatorial; S21 on C20 equatorial | 1.51 |
| 3 | O1-C2-C3-C4 19°; O1-C2-C12-S13 87°; C2 on C12 axial; C16 on C15 equatorial; C19 on C20 equatorial; C14 on C15 equatorial; S21 on C20 equatorial | 4.72 |
| 4 | O1-C2-C3-C4 -22°; O1-C2-C12-S13 45°; C2 on C12 axial; C16 on C15 equatorial; C19 on C20 equatorial; C14 on C15 equatorial; S21 on C20 equatorial | 6.06 |
| 5 | O1-C2-C3-C4 -24°; O1-C2-C12-S13 48°; C2 on C12 axial; C16 on C15 equatorial; C19 on C20 equatorial; C14 on C15 equatorial; S21 on C20 equatorial | 6.14 |

## O=C(c1cccc2occc12)[C@@H]1SC[C@H]2CSCC[C@@H]2S1

| conformer | shape | relative energy (kJ/mol) |
| --- | --- | --- |
| 1 | O1-C2-C3-C4 179°; O1-C2-C12-S13 19° | 0.00 |
| 2 | O1-C2-C3-C4 -171°; O1-C2-C12-S13 93° | 2.00 |
| 3 | O1-C2-C3-C4 177°; O1-C2-C12-S13 24° | 2.57 |
| 4 | O1-C2-C3-C4 21°; O1-C2-C12-S13 84° | 8.01 |
| 5 | O1-C2-C3-C4 -32°; O1-C2-C12-S13 60° | 9.59 |

## O=C(c1cccc2occc12)[C@@H]1SC[C@H]2CSCC[C@H]2S1

| conformer | shape | relative energy (kJ/mol) |
| --- | --- | --- |
| 1 | O1-C2-C3-C4 -177°; O1-C2-C12-S13 15°; C2 on C12 equatorial; C16 on C15 equatorial; C19 on C20 axial; C14 on C15 axial; S21 on C20 equatorial | 0.00 |
| 2 | O1-C2-C3-C4 178°; O1-C2-C12-S13 -115°; C2 on C12 equatorial; C16 on C15 equatorial; C19 on C20 axial; C14 on C15 axial; S21 on C20 equatorial | 0.38 |
| 3 | O1-C2-C3-C4 177°; O1-C2-C12-S13 108°; C2 on C12 equatorial; C16 on C15 equatorial; C19 on C20 axial; C14 on C15 axial; S21 on C20 equatorial | 0.45 |
| 4 | O1-C2-C3-C4 22°; O1-C2-C12-S13 80°; C2 on C12 equatorial; C16 on C15 equatorial; C19 on C20 axial; C14 on C15 axial; S21 on C20 equatorial | 8.15 |

## O=C(c1ccccc1)[C@@H](C(=O)C1CSCSC1)c1ccccc1

| conformer | shape | relative energy (kJ/mol) |
| --- | --- | --- |
| 1 | O1-C2-C3-C4 4°; O1-C2-C9-C10 -111°; C2-C9-C10-O11 30°; C9-C10-C12-C13 141°; C2-C9-C18-C19 121°; C10 on C12 equatorial | 0.00 |
| 2 | O1-C2-C3-C4 5°; O1-C2-C9-C10 -19°; C2-C9-C10-O11 93°; C9-C10-C12-C13 52°; C2-C9-C18-C19 -48°; C10 on C12 equatorial | 0.77 |
| 3 | O1-C2-C3-C4 4°; O1-C2-C9-C10 -23°; C2-C9-C10-O11 112°; C9-C10-C12-C13 2°; C2-C9-C18-C19 -50°; C10 on C12 equatorial | 4.30 |
| 4 | O1-C2-C3-C4 165°; O1-C2-C9-C10 126°; C2-C9-C10-O11 126°; C9-C10-C12-C13 130°; C2-C9-C18-C19 -173°; C10 on C12 equatorial | 5.34 |
| 5 | O1-C2-C3-C4 11°; O1-C2-C9-C10 98°; C2-C9-C10-O11 95°; C9-C10-C12-C13 154°; C2-C9-C18-C19 -143°; C10 on C12 equatorial | 6.97 |